# Computed geometry of CSc1nc(F)cs1, C4H4FNS2 (gas phase, Å, at the energy minimum)

12
CSc1nc(F)cs1
C 0.5455 2.2576 -0.7984
S 1.0998 0.7292 -1.5678
C 0.3463 -0.4055 -0.4854
N -0.3871 -0.0788 0.5436
C -0.8111 -1.2109 1.1591
F -1.5751 -1.0717 2.2320
C -0.4334 -2.4063 0.6459
S 0.5447 -2.1068 -0.7371
H -0.5382 2.3107 -0.8058
H 0.9115 2.3192 0.2213
H 0.9675 3.0581 -1.4006
H -0.6704 -3.3947 0.9932

Rotational constants (GHz): 2.520, 1.099, 0.769